Distorted molecules: calculated positions (Å), relaxed positions (Å), forces (eV/Å, ±0.009) and work on the way back, half of force times distance (eV); atoms in the order of the SMILES, hydrogens last

## N=C(CN)CCC(=O)O

19
positions, relaxed positions, forces, work
N -0.095 0.062 -1.370 -0.075 0.067 -1.363 2.692 0.842 0.134 0.029
C -0.521 0.025 -0.201 -0.526 -0.005 -0.177 -0.109 -0.447 2.135 0.033
C -1.919 -0.367 0.135 -1.958 -0.385 0.137 -1.358 -0.938 -0.176 0.035
N -2.645 -0.869 -1.046 -2.648 -0.873 -1.045 -1.377 0.070 0.116 0.002
C 0.347 0.301 1.018 0.345 0.295 1.010 0.622 0.264 -0.755 0.002
C 1.688 1.045 0.689 1.647 1.039 0.707 -2.035 0.660 0.353 0.043
C 2.759 0.159 0.194 2.767 0.160 0.175 1.973 -0.928 -0.069 0.008
O 3.779 -0.096 0.834 3.768 -0.058 0.809 -1.745 0.396 -1.046 0.030
O 2.562 -0.353 -1.035 2.586 -0.355 -1.042 0.404 -0.108 0.282 0.004
H -0.789 -0.164 -2.003 -0.817 -0.165 -2.024 -1.908 -0.594 -1.699 0.045
H -1.949 -1.092 0.968 -1.947 -1.089 0.976 0.345 0.253 -0.192 0.000
H -2.451 0.496 0.501 -2.461 0.513 0.499 -0.107 0.443 0.146 0.004
H -2.506 -1.870 -1.173 -2.497 -1.864 -1.172 0.021 0.330 0.112 0.001
H -3.688 -0.729 -0.968 -3.643 -0.725 -0.974 1.799 -0.151 0.024 0.040
H 0.577 -0.636 1.530 0.552 -0.645 1.529 -0.095 -0.132 -0.121 0.002
H -0.242 0.876 1.736 -0.247 0.890 1.710 0.087 0.125 -0.114 0.002
H 1.998 1.512 1.604 2.025 1.486 1.621 0.414 0.176 0.284 0.006
H 1.437 1.842 -0.037 1.447 1.835 -0.013 0.329 -0.420 0.208 0.006
H 1.670 -0.130 -1.397 1.683 -0.121 -1.361 0.046 0.156 0.381 0.008

Sum of the work: 0.299 eV. Energy above the relaxed shape: 0.299 eV

## CN(C)CSC(=O)CC(F)F

22
positions, relaxed positions, forces, work
C 0.794 2.235 -1.954 0.794 2.235 -1.954 -0.821 1.590 -0.378 0.000
N 1.471 1.625 -0.891 1.477 1.486 -0.917 1.872 -5.761 -1.214 0.422
C 0.977 1.814 0.407 0.977 1.814 0.407 -0.753 1.360 1.007 0.000
C 1.530 0.089 -1.176 1.530 0.089 -1.176 -0.287 1.735 0.333 0.000
S -0.108 -0.798 -1.243 -0.108 -0.798 -1.243 0.409 0.431 0.019 0.000
C -0.169 -1.451 0.392 -0.169 -1.451 0.392 0.039 -0.007 0.140 0.000
O 0.690 -1.302 1.230 0.690 -1.302 1.230 -0.046 -0.007 -0.055 0.000
C -1.419 -2.260 0.674 -1.419 -2.260 0.674 0.038 -0.018 -0.045 0.000
C -2.035 -1.824 1.979 -2.035 -1.824 1.979 -0.006 0.017 0.028 0.000
F -2.516 -0.558 1.855 -2.516 -0.558 1.855 0.005 -0.012 -0.006 0.000
F -3.089 -2.626 2.272 -3.089 -2.626 2.272 0.005 0.006 -0.004 0.000
H 0.919 3.299 -1.767 0.919 3.299 -1.767 -0.317 0.303 -0.422 0.000
H -0.281 2.012 -1.991 -0.281 2.012 -1.991 -0.078 -0.034 -0.010 0.000
H 1.233 2.001 -2.924 1.233 2.001 -2.924 0.121 -0.083 0.156 0.000
H -0.089 1.575 0.521 -0.089 1.575 0.521 -0.064 -0.039 0.005 0.000
H 1.111 2.881 0.578 1.111 2.881 0.578 -0.242 0.122 0.541 0.000
H 1.536 1.260 1.156 1.536 1.260 1.156 0.117 -0.043 -0.168 0.000
H 1.974 -0.095 -2.152 1.974 -0.095 -2.152 0.016 0.228 0.030 0.000
H 2.087 -0.428 -0.399 2.087 -0.428 -0.399 0.019 0.201 0.055 0.000
H -1.126 -3.307 0.763 -1.126 -3.307 0.763 -0.007 0.014 0.000 0.000
H -2.157 -2.162 -0.120 -2.157 -2.162 -0.120 -0.016 -0.001 -0.001 0.000
H -1.339 -1.840 2.815 -1.339 -1.840 2.815 -0.002 -0.003 -0.012 0.000

Sum of the work: 0.422 eV. Energy above the relaxed shape: 0.459 eV

## O/C(=C\Cc1ccccc1)Cc1ccc(Cl)cc1

33
positions, relaxed positions, forces, work
O 0.260 -1.757 -0.341 0.260 -1.757 -0.341 0.015 0.002 -0.025 0.000
C 1.404 -1.035 -0.178 1.404 -1.035 -0.178 -0.039 -0.015 0.001 0.000
C 1.907 -0.650 1.001 1.907 -0.650 1.001 0.034 0.008 0.010 0.000
C 1.297 -0.952 2.345 1.297 -0.952 2.345 0.000 0.001 0.019 0.000
C -0.199 -0.730 2.424 -0.199 -0.730 2.424 0.015 -0.030 0.004 0.000
C -1.036 -1.700 2.974 -1.036 -1.700 2.974 0.240 -0.326 0.125 0.000
C -2.412 -1.496 3.051 -2.412 -1.496 3.051 1.729 -1.659 0.552 0.000
C -2.860 -0.331 2.567 -2.966 -0.315 2.574 -6.758 1.013 0.373 0.368
C -2.140 0.658 2.017 -2.140 0.658 2.017 2.051 1.062 -0.747 0.000
C -0.769 0.451 1.941 -0.769 0.451 1.941 0.326 0.288 -0.174 0.000
C 2.006 -0.681 -1.502 2.006 -0.681 -1.502 0.015 0.004 -0.014 0.000
C 1.164 0.345 -2.220 1.164 0.345 -2.220 -0.011 0.004 -0.019 0.000
C 1.356 1.704 -1.976 1.356 1.704 -1.976 0.000 -0.033 0.000 0.000
C 0.559 2.663 -2.586 0.559 2.663 -2.586 -0.002 0.053 0.001 0.000
C -0.446 2.252 -3.451 -0.446 2.252 -3.451 -0.006 -0.002 0.006 0.000
Cl -1.450 3.440 -4.217 -1.450 3.440 -4.217 0.007 -0.005 0.001 0.000
C -0.660 0.906 -3.712 -0.660 0.906 -3.712 -0.009 0.010 -0.003 0.000
C 0.148 -0.040 -3.092 0.148 -0.040 -3.092 0.028 0.007 0.023 0.000
H -0.233 -1.778 0.487 -0.233 -1.778 0.487 0.002 -0.001 0.018 0.000
H 2.831 -0.089 0.974 2.831 -0.089 0.974 -0.012 -0.001 0.005 0.000
H 1.781 -0.322 3.093 1.781 -0.322 3.093 0.002 -0.002 -0.011 0.000
H 1.511 -1.984 2.638 1.511 -1.984 2.638 -0.003 0.003 -0.005 0.000
H -0.607 -2.622 3.343 -0.607 -2.622 3.343 0.073 -0.026 0.001 0.000
H -3.046 -2.260 3.478 -3.046 -2.260 3.478 -0.099 0.187 -0.073 0.000
H -4.034 -0.155 2.628 -4.034 -0.155 2.628 2.486 -0.372 -0.132 0.000
H -2.566 1.575 1.636 -2.566 1.575 1.636 -0.142 -0.125 0.076 0.000
H -0.134 1.199 1.486 -0.134 1.199 1.486 0.071 -0.012 -0.001 0.000
H 3.012 -0.295 -1.343 3.012 -0.295 -1.343 -0.003 -0.005 0.001 0.000
H 2.081 -1.586 -2.107 2.081 -1.586 -2.107 -0.001 0.005 0.000 0.000
H 2.137 2.018 -1.296 2.137 2.018 -1.296 0.003 0.006 0.004 0.000
H 0.711 3.717 -2.398 0.711 3.717 -2.398 -0.005 -0.032 -0.012 0.000
H -1.448 0.608 -4.387 -1.448 0.608 -4.387 -0.004 -0.004 -0.005 0.000
H -0.020 -1.091 -3.282 -0.020 -1.091 -3.282 -0.003 -0.004 -0.001 0.000

Sum of the work: 0.368 eV. Energy above the relaxed shape: 0.387 eV